Enthalpies of isomers, calculated (isolated molecules, 298.15 K):

C8H8N4O (±2 kJ/mol)

isomer: ΔH relative to the lowest isomer listed (kJ/mol)
c1cnc(OCc2ccn[nH]2)cn1: 0
CC(=O)Nc1cccnc1C=[N+]=[N-]: 8

C9H12N2O4S (±1.1 kJ/mol)

NS(=O)(=O)[C@@H](/C=C/CO)Oc1ccncc1: 8
NS(=O)(=O)[C@@H](/C=C\CO)Oc1ccncc1: 0

C12H19ClN5O3PS (±1.4 kJ/mol)

CP(C)c1ccc(N(/C=N\O)S(=O)(=O)[C@@H]2CCCN[C@H]2Cl)nn1: 12
CP(C)c1ccc(N(/C=N/O)S(=O)(=O)[C@@H]2CCCN[C@@H]2Cl)nn1: 21
CP(C)c1ccc(N(/C=N\O)S(=O)(=O)[C@@H]2CCCN[C@@H]2Cl)nn1: 0
CP(C)c1ccc(N(/C=N/O)S(=O)(=O)[C@@H]2CCCN[C@H]2Cl)nn1: 4